Conformers (computed, gas phase, atoms numbered as in the SMILES, hydrogens last, from a machine-learned potential, ±0.004 eV):

CC(C)(C)N1CCC[C@@H](Cl)C1

conformer: shape, relative energy (eV)
1: C1-C2-N5-C6 174°; C2 on N5 equatorial; Cl10 on C9 equatorial, 0.000
2: C1-C2-N5-C6 64°; C2 on N5 equatorial; Cl10 on C9 axial, 0.067
3: C1-C2-N5-C6 -74°, 0.212
4: C1-C2-N5-C6 -175°, 0.269
5: C1-C2-N5-C6 -46°, 0.308

CC(C)(C)N1CCC[C@@]1(O)C(=O)C[C@@H]1CCC[C@@H]1C(=O)O

1: C1-C2-N5-C6 57°; C8-C9-O10-H37 110°; C8-C9-C11-O12 -109°; C9-C11-C13-C14 177°; C11-C13-C14-C15 -73°; hydrogen bond O10-H···O12 1.95 Å, 0.000
2: C1-C2-N5-C6 -59°; C8-C9-O10-H37 108°; C8-C9-C11-O12 -110°; C9-C11-C13-C14 156°; C11-C13-C14-C15 -175°; hydrogen bond O10-H···O12 1.95 Å, 0.011
3: C1-C2-N5-C6 -64°; C8-C9-O10-H37 109°; C8-C9-C11-O12 -107°; C9-C11-C13-C14 -177°; C11-C13-C14-C15 -69°; hydrogen bond O10-H···O12 1.96 Å, 0.222

CC(C)(C)N1CCC[C@@]1(O)C(=O)C[C@@H]1CCC[C@H]1C(=O)O

1: C1-C2-N5-C6 -177°; C8-C9-O10-H37 108°; C8-C9-C11-O12 -110°; C9-C11-C13-C14 -114°; C11-C13-C14-C15 -74°; hydrogen bond O10-H···O12 1.97 Å, 0.000
2: C1-C2-N5-C6 -177°; C8-C9-O10-H37 107°; C8-C9-C11-O12 -109°; C9-C11-C13-C14 158°; C11-C13-C14-C15 -173°; hydrogen bond O10-H···O12 1.95 Å, 0.000
3: C1-C2-N5-C6 -179°; C8-C9-O10-H37 110°; C8-C9-C11-O12 -109°; C9-C11-C13-C14 178°; C11-C13-C14-C15 -73°; hydrogen bond O10-H···O12 1.95 Å, 0.042
4: C1-C2-N5-C6 -177°; C8-C9-O10-H37 109°; C8-C9-C11-O12 -107°; C9-C11-C13-C14 -97°; C11-C13-C14-C15 -58°; hydrogen bond O10-H···O12 1.94 Å, 0.044
5: C1-C2-N5-C6 59°; C8-C9-O10-H37 105°; C8-C9-C11-O12 -106°; C9-C11-C13-C14 175°; C11-C13-C14-C15 -72°; hydrogen bond O10-H···O12 1.96 Å, 0.061

CC(C)(C)N1CCC[C@@H]2CCC[C@@H](S)[C@H]2C1

1: C1-C2-N5-C6 -68°; C12-C13-S14-H40 62°; C8 on C9 equatorial; S14 on C13 axial; C16 on C15 equatorial, 0.000
2: C1-C2-N5-C6 -64°; C12-C13-S14-H40 -66°, 0.090
3: C1-C2-N5-C6 59°; C12-C13-S14-H40 -64°, 0.203

CC(C)(C)N1CCC[C@@H]2CCC[C@H](S)[C@@H]2C1

1: C1-C2-N5-C6 74°; C12-C13-S14-H40 -169°; C8 on C9 equatorial; S14 on C13 equatorial; C16 on C15 axial, 0.000
2: C1-C2-N5-C6 -47°; C12-C13-S14-H40 -180°; C8 on C9 equatorial; S14 on C13 equatorial; C16 on C15 axial, 0.005
3: C1-C2-N5-C6 -48°; C12-C13-S14-H40 -47°; C8 on C9 equatorial; S14 on C13 equatorial; C16 on C15 axial, 0.044
4: C1-C2-N5-C6 -54°; C12-C13-S14-H40 67°; C8 on C9 equatorial; S14 on C13 equatorial; C16 on C15 axial, 0.061
5: C1-C2-N5-C6 55°; C12-C13-S14-H40 -175°; C8 on C9 equatorial; S14 on C13 equatorial; C16 on C15 axial, 0.108

CC(C)(C)N1CCC[C@@H]2CCC[C@H](S)[C@H]2C1

1: C1-C2-N5-C6 47°; C12-C13-S14-H40 -68°; C8 on C9 equatorial; S14 on C13 equatorial; C16 on C15 equatorial, 0.000
2: C1-C2-N5-C6 -73°; C12-C13-S14-H40 53°; C8 on C9 equatorial; S14 on C13 equatorial; C16 on C15 equatorial, 0.018
3: C1-C2-N5-C6 -172°; C12-C13-S14-H40 68°, 0.071
4: C1-C2-N5-C6 -74°; C12-C13-S14-H40 68°, 0.072
5: C1-C2-N5-C6 -171°; C12-C13-S14-H40 -166°, 0.117